## Calculated conformers (isolated molecules, atoms numbered as in the SMILES, hydrogens last, machine-learned potential, ±0.4 kJ/mol)

### CC(=O)N[C@@]12CNCC[C@@]1(N(C)C)NCNC2

{"conformer": "1", "shape": "C1-C2-N4-C5 174°; C2-N4-C5-C6 64°; C9-C10-N11-C12 65°", "relative_energy_kj_per_mol": 0.00}
{"conformer": "2", "shape": "C1-C2-N4-C5 166°; C2-N4-C5-C6 65°; C9-C10-N11-C12 50°; N4 on C5 axial; C17 on C5 equatorial; N11 on C10 axial; N14 on C10 equatorial; N4 on C5 axial; C6 on C5 equatorial; C9 on C10 equatorial; N11 on C10 axial; hydrogen bond N4-H···N14 2.11 Å", "relative_energy_kj_per_mol": 7.67}
{"conformer": "3", "shape": "C1-C2-N4-C5 176°; C2-N4-C5-C6 59°; C9-C10-N11-C12 46°; hydrogen bond N16-H···N11 2.28 Å", "relative_energy_kj_per_mol": 15.78}
{"conformer": "4", "shape": "C1-C2-N4-C5 -173°; C2-N4-C5-C6 62°; C9-C10-N11-C12 77°; N4 on C5 axial; C17 on C5 equatorial; N11 on C10 axial; N14 on C10 equatorial; N4 on C5 axial; C6 on C5 equatorial; C9 on C10 equatorial; N11 on C10 axial", "relative_energy_kj_per_mol": 16.43}

### CC(=O)N[C@@]12CNCC[C@]1(N(C)C)NCNC2

{"conformer": "1", "shape": "C1-C2-N4-C5 172°; C2-N4-C5-C6 57°; C9-C10-N11-C12 159°; N4 on C5 equatorial; C17 on C5 axial; N11 on C10 axial; N14 on C10 equatorial; N4 on C5 axial; C6 on C5 equatorial; C9 on C10 axial; N11 on C10 equatorial", "relative_energy_kj_per_mol": 0.00}
{"conformer": "2", "shape": "C1-C2-N4-C5 176°; C2-N4-C5-C6 62°; C9-C10-N11-C12 -72°; hydrogen bond N4-H···N11 2.05 Å", "relative_energy_kj_per_mol": 9.69}
{"conformer": "3", "shape": "C1-C2-N4-C5 -12°; C2-N4-C5-C6 53°; C9-C10-N11-C12 -47°; N4 on C5 equatorial; C17 on C5 axial; N11 on C10 axial; N14 on C10 equatorial; N4 on C5 axial; C6 on C5 equatorial; C9 on C10 axial; N11 on C10 equatorial", "relative_energy_kj_per_mol": 29.74}
{"conformer": "4", "shape": "C1-C2-N4-C5 8°; C2-N4-C5-C6 44°; C9-C10-N11-C12 -70°; N4 on C5 axial; C17 on C5 equatorial; N11 on C10 equatorial; N14 on C10 axial; N4 on C5 equatorial; C6 on C5 axial; C9 on C10 equatorial; N11 on C10 axial; hydrogen bond N4-H···N11 2.21 Å", "relative_energy_kj_per_mol": 34.65}

### CC(=O)N[C@@]12CNCO[C@@H]1C[C@H]1NCC[C@H]12

{"conformer": "1", "shape": "C1-C2-N4-C5 -179°; C2-N4-C5-C6 69°; N4 on C5 axial; C16 on C5 equatorial; C11 on C10 axial", "relative_energy_kj_per_mol": 0.00}
{"conformer": "2", "shape": "C1-C2-N4-C5 -171°; C2-N4-C5-C6 -61°; N4 on C5 equatorial; C16 on C5 axial; C11 on C10 equatorial; hydrogen bond N4-H···N13 2.14 Å", "relative_energy_kj_per_mol": 8.75}
{"conformer": "3", "shape": "C1-C2-N4-C5 -173°; C2-N4-C5-C6 66°; N4 on C5 axial; C16 on C5 equatorial; C11 on C10 axial", "relative_energy_kj_per_mol": 13.84}
{"conformer": "4", "shape": "C1-C2-N4-C5 170°; C2-N4-C5-C6 26°; N4 on C5 equatorial; C16 on C5 axial; C11 on C10 equatorial; hydrogen bond N4-H···N13 2.20 Å", "relative_energy_kj_per_mol": 18.89}
{"conformer": "5", "shape": "C1-C2-N4-C5 172°; C2-N4-C5-C6 -167°; hydrogen bond N13-H···O3 2.14 Å", "relative_energy_kj_per_mol": 23.39}

### CC(=O)N[C@@]12CNCO[C@H]1C[C@@H]1NCC[C@@H]12

{"conformer": "1", "shape": "C1-C2-N4-C5 -176°; C2-N4-C5-C6 68°; N4 on C5 axial; C16 on C5 equatorial; C11 on C10 equatorial", "relative_energy_kj_per_mol": 0.00}
{"conformer": "2", "shape": "C1-C2-N4-C5 -178°; C2-N4-C5-C6 68°; N4 on C5 axial; C16 on C5 equatorial; C11 on C10 equatorial", "relative_energy_kj_per_mol": 0.09}
{"conformer": "3", "shape": "C1-C2-N4-C5 -175°; C2-N4-C5-C6 67°; N4 on C5 axial; C16 on C5 equatorial; C11 on C10 equatorial", "relative_energy_kj_per_mol": 0.13}
{"conformer": "4", "shape": "C1-C2-N4-C5 16°; C2-N4-C5-C6 65°; N4 on C5 axial; C16 on C5 equatorial; C11 on C10 equatorial", "relative_energy_kj_per_mol": 20.61}
{"conformer": "5", "shape": "C1-C2-N4-C5 16°; C2-N4-C5-C6 64°; N4 on C5 axial; C16 on C5 equatorial; C11 on C10 equatorial", "relative_energy_kj_per_mol": 29.77}